## Bonds broken and formed (calculated, isolated molecules, 298.15 K, bond dissociation enthalpies in kcal/mol, ±0.5 kcal/mol)

C#CCC=CC1CC1 + methane (C) → CC=CC1CC1 + propyne (C#CC)
Broken: C-C in C#CCC=CC1CC1 88.8, C-H in methane (C) 104.7
Formed: C-C in CC=CC1CC1 100.6, C-H in propyne (C#CC) 91.5
ΔH = 193.5 - 192.1 = 1.4 kcal/mol

C#CCC=CCl + hydrogen bromide (Br) → C#CCBr + vinyl chloride (C=CCl)
Broken: C-C in C#CCC=CCl 90.3, Br-H in hydrogen bromide (Br) 87.2
Formed: C-Br in C#CCBr 56.5, C-H in vinyl chloride (C=CCl) 112.2
ΔH = 177.5 - 168.7 = 8.8 kcal/mol

C#CCC=CN(C)C + hydrogen fluoride (F) → C#CCC=CN(C)CF + hydrogen ([H][H])
Broken: C-H in C#CCC=CN(C)C 90.9, F-H in hydrogen fluoride (F) 136.3
Formed: C-F in C#CCC=CN(C)CF 109.4, H-H in hydrogen ([H][H]) 104.1
ΔH = 227.2 - 213.5 = 13.7 kcal/mol

C=C(C)C=CC + hydrogen fluoride (F) → fluoromethane (CF) + C=CC=CC
Broken: C-C in C=C(C)C=CC 92.2, F-H in hydrogen fluoride (F) 136.3
Formed: C-F in fluoromethane (CF) 110.3, C-H in C=CC=CC 101.2
ΔH = 228.5 - 211.5 = 17.0 kcal/mol

C=C(C)C=CC(=O)O + ammonia (N) → C=C(C)C=CN + formic acid (O=CO)
Broken: C-C in C=C(C)C=CC(=O)O 105.9, N-H in ammonia (N) 107.2
Formed: C-N in C=C(C)C=CN 102.4, C-H in formic acid (O=CO) 98.4
ΔH = 213.1 - 200.8 = 12.3 kcal/mol

C=C(C)C=CN + hydrogen peroxide (OO) → C=C(O)C=CN + methanol (CO)
Broken: C-C in C=C(C)C=CN 89.6, O-O in hydrogen peroxide (OO) 50.1
Formed: C-O in C=C(O)C=CN 100.2, C-O in methanol (CO) 91.8
ΔH = 139.7 - 192.0 = -52.3 kcal/mol

C=C(C)C=CN(C)C + hydrogen sulfide (S) → methanethiol (CS) + C=CC=CN(C)C
Broken: C-C in C=C(C)C=CN(C)C 92.6, S-H in hydrogen sulfide (S) 90.9
Formed: C-S in methanethiol (CS) 74.4, C-H in C=CC=CN(C)C 101.8
ΔH = 183.5 - 176.2 = 7.3 kcal/mol